**Reaction enthalpies from bond strengths, calculated (gas phase, 298.15 K, bond dissociation enthalpies in kcal/mol, machine-learned potential, ±0.6 kcal/mol)**

O=C(CC1CO1)ON=CC1CCC1 + ClCl -> O=C(CC1CO1)ON=CCl + ClC1CCC1; broken C-C in O=C(CC1CO1)ON=CC1CCC1 98.5, Cl-Cl in ClCl 57.8; formed C-Cl in O=C(CC1CO1)ON=CCl 88.9, C-Cl in ClC1CCC1 87.2; ΔH 156.3 - 176.1 = -19.8 kcal/mol

CN(C)C1CC(S(C)(=O)=O)OC1=O + [H][H] -> CNC + CS(=O)(=O)C1CCC(=O)O1; broken N-C in CN(C)C1CC(S(C)(=O)=O)OC1=O 73.7, H-H in [H][H] 104.1; formed N-H in CNC 93.8, C-H in CS(=O)(=O)C1CCC(=O)O1 95.8; ΔH 177.8 - 189.6 = -11.8 kcal/mol